# Calculated geometry (isolated molecules, Å, at the energy minimum)

25
C7H15NO2
H 0.2680 1.7947 -0.0466
H -1.5385 -1.4001 0.2501
H -2.1092 -0.7291 2.7495
C 2.2446 -1.2338 -2.6473
H 0.2386 -0.3169 2.9567
H -2.2002 1.4107 0.5824
C 1.0999 0.4270 -1.4516
C 0.8132 0.8483 -0.0197
H -2.1906 1.0129 3.0123
C -0.2696 0.2967 2.2157
C -2.2628 0.3711 0.9097
O 1.7884 -0.8018 -1.3807
H 1.7454 1.1587 -1.9498
H -3.2782 0.0231 0.7326
N -1.3042 -0.4219 0.1308
H 2.8184 -2.1417 -2.4858
H -0.7461 -0.0091 -1.6298
C 0.0191 -0.1844 0.7702
H 1.4106 -1.4373 -3.3181
H 1.7609 1.0265 0.4912
H 2.8894 -0.4769 -3.1046
H 0.5730 -1.1204 0.7600
H 0.0836 1.3210 2.3421
C -1.7953 0.2392 2.3562
O -0.0584 0.3433 -2.2256

Structure: CO[C@@H](O)C[C@H]1CCCN1

26
C7H15NO3
H 0.8504 1.1643 -1.7436
H 2.8609 0.7408 -0.5570
C -2.0366 0.9053 2.5818
C -1.3582 0.1284 -0.9278
H -2.8498 1.6182 2.4154
H 0.4792 1.0410 0.7264
H -0.2615 -1.5411 0.8572
H 2.6607 -1.8587 -1.5533
C 0.4715 -1.4176 0.0658
H -2.2313 -0.5232 -0.8740
C 1.0985 0.1056 -1.7166
C -0.1023 -0.7192 -1.1790
H 1.4019 -0.1951 -2.7178
H -1.1557 1.4499 2.9194
N 1.5326 -0.4921 0.4835
C 2.2424 -0.1359 -0.7304
O 3.1572 -1.1338 -1.1667
H 2.1568 -0.8838 1.1765
H 0.8713 -2.4031 -0.1996
C -1.4007 1.0053 0.3226
H -2.3385 0.1875 3.3387
H -2.1724 1.7727 0.1967
H -1.4985 0.7790 -1.7935
O -0.2244 1.7072 0.5870
H -0.3847 -1.4733 -1.9133
O -1.7687 0.1717 1.4015

Structure: CO[C@@H](O)C[C@@H]1CN[C@@H](O)C1